## Proton affinities (computed, gas phase, 298.15 K, ±0.5 kcal/mol)

### CC(CO)CCN(C)C

ion formed,atom,proton affinity (kcal/mol)
CC(CO)CC[NH+](C)C,N,238.7

### CC(CO)CC[N+](=O)[O-]

ion formed,atom,proton affinity (kcal/mol)
CC(C[OH2+])CC[N+](=O)[O-],O,199.7